# Vibrations, computed (isolated molecules, harmonic)

## C(=C\c1ccns1)/c1ccccc1, C11H9NS

Vibrational wavenumbers, cm⁻¹: 13, 61, 72, 78, 179, 232, 292, 310, 407, 444, 481, 549, 563, 609, 627, 674, 699, 716, 760, 771, 814, 845, 849, 866, 871, 922, 928, 978, 986, 1005, 1017, 1050, 1062, 1102, 1174, 1202, 1213, 1233, 1252, 1289, 1322, 1337, 1357, 1373, 1455, 1484, 1530, 1551, 1626, 1649, 1683, 3135, 3168, 3174, 3184, 3193, 3201, 3203, 3211, 3227
Zero-point energy: 444 kJ/mol
Entropy at 298.15 K (vibrations below 60 cm^-1 counted as 60): 440.1 J/(mol K)
Rotational constants (GHz): 2.770, 0.279, 0.254

## CC(=O)COC(=O)[C@@H](N)N(C)C, C7H14N2O3

Vibrational wavenumbers, cm⁻¹: 34, 48, 54, 83, 100, 171, 188, 219, 240, 249, 272, 298, 316, 324, 352, 381, 420, 450, 508, 549, 618, 711, 754, 790, 796, 865, 894, 927, 1015, 1040, 1056, 1075, 1106, 1120, 1129, 1185, 1192, 1208, 1256, 1273, 1303, 1311, 1375, 1398, 1400, 1442, 1448, 1467, 1474, 1477, 1484, 1492, 1506, 1513, 1526, 1641, 1779, 1799, 2949, 2971, 3043, 3079, 3081, 3086, 3098, 3115, 3128, 3139, 3162, 3168, 3519, 3616
Zero-point energy: 576 kJ/mol
Entropy at 298.15 K (vibrations below 60 cm^-1 counted as 60): 488.0 J/(mol K)
Rotational constants (GHz): 1.659, 0.547, 0.488

## CO[C@@H]1[C@@H](C(C)(C)C)[C@@H]2CC[C@]2([N+](=O)[O-])CC[C@@H]1C(=O)B(O)O, C15H26BNO6

Vibrational wavenumbers, cm⁻¹: 27, 38, 46, 49, 64, 76, 82, 101, 121, 129, 163, 174, 187, 213, 218, 223, 242, 253, 269, 279, 291, 297, 302, 319, 325, 344, 348, 356, 387, 397, 417, 455, 466, 482, 498, 555, 564, 575, 594, 626, 639, 712, 736, 751, 755, 760, 794, 820, 842, 851, 873, 899, 925, 946, 954, 954, 961, 975, 988, 993, 1016, 1026, 1042, 1047, 1053, 1068, 1091, 1103, 1117, 1135, 1142, 1161, 1178, 1183, 1195, 1219, 1226, 1237, 1250, 1257, 1264, 1271, 1278, 1285, 1295, 1304, 1317, 1330, 1344, 1363, 1375, 1392, 1396, 1397, 1401, 1405, 1413, 1435, 1442, 1477, 1479, 1480, 1485, 1487, 1494, 1495, 1498, 1503, 1504, 1518, 1520, 1524, 1529, 1591, 1688, 2994, 3014, 3018, 3030, 3032, 3036, 3047, 3057, 3058, 3073, 3079, 3085, 3097, 3099, 3102, 3106, 3109, 3112, 3117, 3129, 3130, 3133, 3134, 3150, 3760, 3836
Zero-point energy: 1094 kJ/mol
Entropy at 298.15 K (vibrations below 60 cm^-1 counted as 60): 672.9 J/(mol K)
Rotational constants (GHz): 0.316, 0.246, 0.184

## CO[C@@H]1[C@@H](C(C)(C)C)[C@H]2CC[C@]2([N+](=O)[O-])CC[C@H]1C(=O)B(O)O, C15H26BNO6

Vibrational wavenumbers, cm⁻¹: 30, 34, 40, 50, 65, 76, 111, 119, 129, 147, 174, 178, 183, 189, 213, 234, 240, 256, 269, 271, 291, 293, 303, 314, 334, 341, 372, 373, 394, 407, 414, 455, 468, 477, 510, 522, 545, 571, 575, 590, 630, 644, 693, 738, 748, 766, 786, 822, 836, 872, 883, 902, 916, 942, 953, 956, 963, 972, 994, 1003, 1021, 1032, 1041, 1052, 1056, 1063, 1074, 1092, 1105, 1127, 1139, 1150, 1158, 1191, 1198, 1213, 1221, 1229, 1237, 1256, 1264, 1273, 1280, 1286, 1297, 1315, 1318, 1339, 1353, 1385, 1388, 1394, 1398, 1399, 1406, 1412, 1418, 1437, 1453, 1466, 1480, 1482, 1486, 1487, 1491, 1498, 1500, 1503, 1508, 1509, 1518, 1522, 1533, 1593, 1714, 3008, 3010, 3011, 3027, 3029, 3032, 3039, 3042, 3057, 3068, 3075, 3076, 3089, 3096, 3097, 3101, 3105, 3111, 3136, 3138, 3150, 3157, 3169, 3170, 3808, 3852
Zero-point energy: 1095 kJ/mol
Entropy at 298.15 K (vibrations below 60 cm^-1 counted as 60): 667.6 J/(mol K)
Rotational constants (GHz): 0.369, 0.239, 0.187

## COc1cc(C)ccc1NC(=O)CSC, C11H15NO2S

Vibrational wavenumbers, cm⁻¹: 23, 39, 52, 63, 88, 91, 103, 162, 179, 190, 202, 208, 265, 281, 287, 366, 370, 405, 459, 467, 524, 551, 572, 602, 651, 716, 729, 733, 742, 808, 838, 859, 861, 882, 937, 973, 978, 982, 1013, 1028, 1064, 1083, 1154, 1185, 1185, 1191, 1224, 1249, 1254, 1267, 1290, 1317, 1361, 1376, 1417, 1441, 1449, 1477, 1486, 1491, 1495, 1505, 1506, 1516, 1535, 1584, 1646, 1666, 1741, 3026, 3036, 3044, 3066, 3097, 3099, 3124, 3126, 3134, 3149, 3159, 3185, 3201, 3250, 3539
Zero-point energy: 644 kJ/mol
Entropy at 298.15 K (vibrations below 60 cm^-1 counted as 60): 542.7 J/(mol K)
Rotational constants (GHz): 0.927, 0.310, 0.246